Electron affinities of radicals (calculated, isolated molecules, 298.15 K, ±0.02 eV)

radical	anion	electron affinity (eV)
CO[C]1CCCC1=O	CO[C-]1CCCC1=O	1.275
COCC1CC[CH]C1=O	COCC1CC[CH-]C1=O	1.798
COC1CC[CH]C1=O	COC1CC[CH-]C1=O	1.853
COC[C]1CCCC1=O	COC[C-]1CCCC1=O	1.904
COCC1CC[C](Br)C1=O	COCC1CC[C-](Br)C1=O	2.096
COC[C]1CCC(Br)C1=O	COC[C-]1CCC(Br)C1=O	2.267